## Bond dissociation enthalpy by substituent, calculated (gas phase, 298.15 K, ±0.5 kcal/mol)

substituent,molecule,product,bond dissociation enthalpy (kcal/mol)
phenyl,Brc1ccc(-c2ccccc2)nn1,Brc1c[c]c(-c2ccccc2)nn1 + [H],110.1
tert-butyl,CC(C)(C)c1ccc(Br)nn1,CC(C)(C)c1[c]cc(Br)nn1 + [H],110.2
vinyl,C=Cc1ccc(Br)nn1,C=Cc1[c]cc(Br)nn1 + [H],110.5
isopropyl,CC(C)c1ccc(Br)nn1,CC(C)c1[c]cc(Br)nn1 + [H],110.7
cyclopropyl,Brc1ccc(C2CC2)nn1,Brc1c[c]c(C2CC2)nn1 + [H],111.3
benzyl,Brc1ccc(Cc2ccccc2)nn1,Brc1c[c]c(Cc2ccccc2)nn1 + [H],111.6
aminomethyl,NCc1ccc(Br)nn1,NCc1[c]cc(Br)nn1 + [H],111.6
mercapto,Sc1ccc(Br)nn1,Sc1[c]cc(Br)nn1 + [H],111.8
ethynyl,C#Cc1ccc(Br)nn1,C#Cc1[c]cc(Br)nn1 + [H],112.4
acetoxy,CC(=O)Oc1ccc(Br)nn1,CC(=O)Oc1[c]cc(Br)nn1 + [H],112.7
trifluoromethyl,FC(F)(F)c1ccc(Br)nn1,FC(F)(F)c1[c]cc(Br)nn1 + [H],113.0
chloro,Clc1ccc(Br)nn1,Clc1[c]cc(Br)nn1 + [H],113.0
methoxy,COc1ccc(Br)nn1,COc1[c]cc(Br)nn1 + [H],113.1
cyano,N#Cc1ccc(Br)nn1,N#Cc1[c]cc(Br)nn1 + [H],113.1
hydroxy,Oc1ccc(Br)nn1,Oc1[c]cc(Br)nn1 + [H],113.3
fluoro,Fc1ccc(Br)nn1,Fc1[c]cc(Br)nn1 + [H],113.5
formyl,O=Cc1ccc(Br)nn1,O=Cc1[c]cc(Br)nn1 + [H],114.0
acetyl,CC(=O)c1ccc(Br)nn1,CC(=O)c1[c]cc(Br)nn1 + [H],114.0
methylsulfonyl,CS(=O)(=O)c1ccc(Br)nn1,CS(=O)(=O)c1[c]cc(Br)nn1 + [H],114.3
carboxy,O=C(O)c1ccc(Br)nn1,O=C(O)c1[c]cc(Br)nn1 + [H],115.0